Calculated reaction thermochemistry (isolated molecules, 298.15 K, ±0.8 kcal/mol)

reaction                                                                       type                             reaction enthalpy (kcal/mol)  Gibbs energy of reaction (kcal/mol)
COC(=O)N1CC(C(N)=O)CC1=O + methane, C → COC(=O)N1CC(C)CC1=O + formamide, NC=O  exchange of groups with methane  7.0                           5.0